Relaxed molecules, computed positions (Å). Atoms in the order of the SMILES, hydrogens last

Positions:
F1 -1.499 -3.770 0.879
C2 -0.986 -2.682 1.518
F3 -1.498 -2.705 2.779
C4 -1.389 -1.436 0.821
C5 -0.485 -0.577 0.332
C6 -0.849 0.646 -0.352
C7 0.006 1.552 -0.872
C8 1.449 1.458 -0.839
C9 2.303 2.354 -1.349
Br10 1.779 3.937 -2.219
H11 0.093 -2.808 1.588
H12 -2.453 -1.260 0.730
H13 0.566 -0.810 0.455
H14 -1.911 0.837 -0.447
H15 -0.407 2.425 -1.357
H16 1.908 0.599 -0.368
H17 3.372 2.239 -1.300

Bonds of each atom but hydrogen, with their lengths:
F1: C2 1.362
C2: F1 1.362, F3 1.361, C4 1.483, H11 1.089
F3: C2 1.361
C4: C2 1.483, C5 1.339, H12 1.082
C5: C4 1.339, C6 1.448, H13 1.084
C6: C5 1.448, C7 1.350, H14 1.083
C7: C6 1.350, C8 1.446, H15 1.081
C8: C7 1.446, C9 1.339, H16 1.082
C9: C8 1.339, Br10 1.881, H17 1.076
Br10: C9 1.881

Double bonds: C4=C5, C6=C7, C8=C9

SMILES: FC(F)/C=C/C=C\C=C/Br

Positions:
N1 -4.262 2.861 1.735
C2 -3.430 2.264 1.197
C3 -2.397 1.524 0.531
C4 -1.441 2.196 -0.235
C5 -0.445 1.475 -0.874
C6 -0.379 0.083 -0.767
C7 0.733 -0.681 -1.429
C8 2.091 -0.448 -0.755
C9 2.110 -0.805 0.723
C10 1.973 -2.272 1.014
O11 1.904 -3.136 0.173
C12 -1.344 -0.572 -0.001
C13 -2.349 0.135 0.645
H14 -1.488 3.271 -0.324
H15 0.292 1.998 -1.469
H16 0.809 -0.374 -2.473
H17 0.504 -1.745 -1.420
H18 2.369 0.601 -0.862
H19 2.843 -1.038 -1.278
H20 1.320 -0.286 1.274
H21 3.046 -0.482 1.191
H22 1.943 -2.538 2.087
H23 -1.310 -1.651 0.083
H24 -3.094 -0.380 1.234

Bonds of each atom but hydrogen, with their lengths:
N1: C2 1.157
C2: N1 1.157, C3 1.435
C3: C2 1.435, C4 1.397, C13 1.394
C4: C3 1.397, C5 1.386, H14 1.080
C5: C4 1.386, C6 1.398, H15 1.082
C6: C5 1.398, C7 1.503, C12 1.395
C7: C6 1.503, C8 1.534, H16 1.091, H17 1.088
C8: C7 1.534, C9 1.521, H18 1.090, H19 1.090
C9: C8 1.521, C10 1.502, H20 1.094, H21 1.095
C10: C9 1.502, O11 1.208, H22 1.106
O11: C10 1.208
C12: C6 1.395, C13 1.388, H23 1.083
C13: C3 1.394, C12 1.388, H24 1.080

Double bond: C10=O11
Triple bond: N1#C2
Aromatic bonds: C3:C4, C3:C13, C4:C5, C5:C6, C6:C12, C12:C13

SMILES: N#Cc1ccc(CCCC=O)cc1

Positions:
C1 3.469 -1.391 -1.111
C2 2.360 -0.765 -1.503
C3 1.000 -1.003 -0.928
C4 0.422 0.247 -0.269
C5 -0.971 0.023 0.299
C6 -1.549 1.262 0.969
C7 -2.942 1.023 1.534
H8 4.430 -1.166 -1.550
H9 3.438 -2.152 -0.341
H10 2.430 -0.005 -2.276
H11 0.320 -1.327 -1.722
H12 1.049 -1.815 -0.200
H13 0.390 1.060 -1.001
H14 1.095 0.575 0.527
H15 -1.643 -0.301 -0.501
H16 -0.939 -0.796 1.024
H17 -0.877 1.583 1.768
H18 -1.579 2.080 0.245
H19 -3.338 1.915 2.017
H20 -3.635 0.732 0.745
H21 -2.928 0.221 2.273

Bonds of each atom but hydrogen, with their lengths:
C1: C2 1.332, H8 1.080, H9 1.083
C2: C1 1.332, C3 1.496, H10 1.086
C3: C2 1.496, C4 1.527, H11 1.094, H12 1.092
C4: C3 1.527, C5 1.521, H13 1.094, H14 1.093
C5: C4 1.521, C6 1.523, H15 1.094, H16 1.094
C6: C5 1.523, C7 1.522, H17 1.092, H18 1.093
C7: C6 1.522, H19 1.089, H20 1.090, H21 1.091

Double bond: C1=C2

SMILES: C=CCCCCC

Positions:
O1 -1.587 -0.793 1.515
C2 -0.489 -1.246 1.356
O3 0.209 -1.874 2.322
C4 0.290 -1.208 0.048
C5 0.401 -2.604 -0.527
F6 -0.875 -3.093 -0.766
N7 -0.318 -0.316 -0.919
C8 -0.118 1.041 -0.688
C9 -0.951 2.100 -0.530
C10 -0.097 3.252 -0.433
C11 1.172 2.797 -0.517
O12 1.180 1.438 -0.686
H13 -0.352 -1.883 3.109
H14 1.301 -0.861 0.262
H15 0.929 -2.565 -1.476
H16 0.895 -3.279 0.169
H17 -1.306 -0.511 -1.007
H18 -2.022 2.061 -0.464
H19 -0.397 4.275 -0.298
H20 2.135 3.266 -0.471

Bonds of each atom but hydrogen, with their lengths:
O1: C2 1.198
C2: O1 1.198, O3 1.347, C4 1.523
O3: C2 1.347, H13 0.967
C4: C2 1.523, C5 1.514, N7 1.449, H14 1.090
C5: C4 1.514, F6 1.387, H15 1.087, H16 1.088
F6: C5 1.387
N7: C4 1.449, C8 1.391, H17 1.011
C8: N7 1.391, C9 1.357, O12 1.357
C9: C8 1.357, C10 1.437, H18 1.074
C10: C9 1.437, C11 1.351, H19 1.075
C11: C10 1.351, O12 1.369, H20 1.072
O12: C8 1.357, C11 1.369

Double bond: O1=C2
Aromatic bonds: C8:C9, C8:O12, C9:C10, C10:C11, C11:O12

SMILES: O=C(O)[C@@H](CF)Nc1ccco1

Positions:
O1 -1.330 -1.706 -1.499
C2 -1.244 -1.482 -0.103
C3 0.183 -1.237 0.363
C4 0.903 -0.109 -0.399
C5 0.205 1.211 -0.291
S6 -0.983 1.716 -1.267
C7 0.658 2.120 0.830
F8 1.964 2.436 0.643
F9 0.577 1.456 2.012
H10 -1.319 -0.847 -1.931
H11 -1.892 -0.653 0.194
H12 -1.625 -2.379 0.380
H13 0.178 -1.025 1.432
H14 0.766 -2.144 0.206
H15 1.917 -0.010 -0.012
H16 0.962 -0.383 -1.451
H17 0.077 3.036 0.895

Bonds of each atom but hydrogen, with their lengths:
O1: C2 1.416, H10 0.962
C2: O1 1.416, C3 1.521, H11 1.093, H12 1.088
C3: C2 1.521, C4 1.540, H13 1.090, H14 1.090
C4: C3 1.540, C5 1.497, H15 1.090, H16 1.089
C5: C4 1.497, S6 1.618, C7 1.513
S6: C5 1.618
C7: C5 1.513, F8 1.357, F9 1.358, H17 1.087
F8: C7 1.357
F9: C7 1.358

Double bond: C5=S6

SMILES: OCCCC(=S)C(F)F

Positions:
C1 4.493 -0.921 -2.254
O2 3.246 -0.587 -1.631
C3 2.638 -1.614 -1.032
O4 3.072 -2.741 -0.994
C5 1.367 -1.220 -0.422
C6 0.671 -0.033 -0.340
C7 -0.499 -0.354 0.382
C8 -1.612 0.523 0.764
C9 -2.715 0.010 1.450
C10 -3.768 0.840 1.806
C11 -3.737 2.194 1.484
C12 -2.642 2.712 0.801
C13 -1.587 1.882 0.443
N14 -0.511 -1.652 0.715
N15 0.622 -2.147 0.220
H16 4.856 0.004 -2.684
H17 4.338 -1.671 -3.025
H18 5.192 -1.304 -1.517
H19 0.977 0.912 -0.748
H20 -2.734 -1.042 1.697
H21 -4.616 0.431 2.337
H22 -4.558 2.838 1.762
H23 -2.609 3.762 0.546
H24 -0.740 2.295 -0.088
H25 0.855 -3.119 0.330

Bonds of each atom but hydrogen, with their lengths:
C1: O2 1.433, H16 1.083, H17 1.087, H18 1.086
O2: C1 1.433, C3 1.335
C3: O2 1.335, O4 1.208, C5 1.464
O4: C3 1.208
C5: C3 1.464, C6 1.378, N15 1.351
C6: C5 1.378, C7 1.412, H19 1.074
C7: C6 1.412, C8 1.468, N14 1.340
C8: C7 1.468, C9 1.397, C13 1.397
C9: C8 1.397, C10 1.387, H20 1.081
C10: C9 1.387, C11 1.392, H21 1.081
C11: C10 1.392, C12 1.391, H22 1.080
C12: C11 1.391, C13 1.389, H23 1.081
C13: C8 1.397, C12 1.389, H24 1.082
N14: C7 1.340, N15 1.332
N15: C5 1.351, N14 1.332, H25 1.006

Double bond: C3=O4
Aromatic bonds: C5:C6, C5:N15, C6:C7, C7:N14, C8:C9, C8:C13, C9:C10, C10:C11, C11:C12, C12:C13, N14:N15

SMILES: COC(=O)c1cc(-c2ccccc2)n[nH]1

Positions:
C1 0.540 0.102 2.887
C2 0.505 -0.373 1.460
O3 1.491 -0.790 0.881
N4 -0.715 -0.317 0.843
C5 -0.764 -0.522 -0.577
C6 -0.199 0.620 -1.399
S7 -0.019 2.127 -0.844
C8 0.253 0.252 -2.781
Cl9 -1.009 -0.660 -3.666
H10 1.043 1.067 2.912
H11 1.126 -0.598 3.475
H12 -0.451 0.207 3.322
H13 -1.416 0.268 1.260
H14 -1.796 -0.688 -0.887
H15 -0.205 -1.425 -0.818
H16 0.494 1.133 -3.361
H17 1.120 -0.405 -2.706

Bonds of each atom but hydrogen, with their lengths:
C1: C2 1.504, H10 1.089, H11 1.086, H12 1.087
C2: C1 1.504, O3 1.217, N4 1.368
O3: C2 1.217
N4: C2 1.368, C5 1.436, H13 1.004
C5: N4 1.436, C6 1.516, H14 1.090, H15 1.089
C6: C5 1.516, S7 1.616, C8 1.500
S7: C6 1.616
C8: C6 1.500, Cl9 1.791, H16 1.082, H17 1.090
Cl9: C8 1.791

Double bonds: C2=O3, C6=S7

SMILES: CC(=O)NCC(=S)CCl

Positions:
C1 2.752 2.180 -0.800
C2 1.988 1.607 -0.067
C3 1.063 0.916 0.828
C4 0.052 0.048 0.111
C5 0.031 -0.056 -1.277
C6 -0.914 -0.863 -1.893
C7 -1.825 -1.553 -1.104
N8 -1.828 -1.473 0.224
C9 -0.913 -0.691 0.812
C10 -1.040 -0.697 2.295
O11 -0.342 -0.068 3.058
H12 3.433 2.691 -1.435
H13 0.539 1.647 1.444
H14 1.626 0.308 1.535
H15 0.755 0.495 -1.861
H16 -0.946 -0.955 -2.969
H17 -2.576 -2.191 -1.549
H18 -1.856 -1.347 2.647

Bonds of each atom but hydrogen, with their lengths:
C1: C2 1.204, H12 1.062
C2: C1 1.204, C3 1.461
C3: C2 1.461, C4 1.513, H13 1.090, H14 1.089
C4: C3 1.513, C5 1.392, C9 1.403
C5: C4 1.392, C6 1.387, H15 1.081
C6: C5 1.387, C7 1.389, H16 1.080
C7: C6 1.389, N8 1.330, H17 1.081
N8: C7 1.330, C9 1.340
C9: C4 1.403, N8 1.340, C10 1.488
C10: C9 1.488, O11 1.210, H18 1.101
O11: C10 1.210

Double bond: C10=O11
Triple bond: C1#C2
Aromatic bonds: C4:C5, C4:C9, C5:C6, C6:C7, C7:N8, N8:C9

SMILES: C#CCc1cccnc1C=O